## Calculated conformers (gas phase, atoms numbered as in the SMILES, hydrogens last, machine-learned potential, ±0.1 kcal/mol)

### CO/C(CCCl)=N\CC(C)(C)C

conformer: shape | energy above the lowest (kcal/mol)
- 1: C1-O2-C3-C4 -3°; O2-C3-C4-C5 179°; C3-C4-C5-Cl6 -179°; C3-N7-C8-C9 -179°; N7-C8-C9-C10 60° | 0.00
- 2: C1-O2-C3-C4 6°; O2-C3-C4-C5 -166°; C3-C4-C5-Cl6 74°; C3-N7-C8-C9 108°; N7-C8-C9-C10 -64° | 1.44
- 3: C1-O2-C3-C4 3°; O2-C3-C4-C5 -115°; C3-C4-C5-Cl6 67°; C3-N7-C8-C9 -179°; N7-C8-C9-C10 60° | 1.61
- 4: C1-O2-C3-C4 -13°; O2-C3-C4-C5 -84°; C3-C4-C5-Cl6 178°; C3-N7-C8-C9 175°; N7-C8-C9-C10 60° | 1.96

### CN(C)COC(=O)c1cccc(Cl)c1

- 1: C1-N2-C4-O5 68°; N2-C4-O5-C6 -100°; C4-O5-C6-O7 -4°; O5-C6-C8-C9 -179° | 0.00
- 2: C1-N2-C4-O5 -61°; N2-C4-O5-C6 -99°; C4-O5-C6-O7 -4°; O5-C6-C8-C9 -1° | 0.14
- 3: C1-N2-C4-O5 -65°; N2-C4-O5-C6 -180°; C4-O5-C6-O7 0°; O5-C6-C8-C9 180° | 0.31
- 4: C1-N2-C4-O5 -65°; N2-C4-O5-C6 -180°; C4-O5-C6-O7 0°; O5-C6-C8-C9 0° | 0.50
- 5: C1-N2-C4-O5 168°; N2-C4-O5-C6 -179°; C4-O5-C6-O7 1°; O5-C6-C8-C9 177° | 3.47

### O=C(O[C@]1(O)CCNC1)[C@H]1CCC[C@H](CCc2ccccn2)C1

- 1: O1-C2-O3-C4 -3°; C2-O3-C4-O5 60°; O3-C4-O5-H24 -68°; O1-C2-C10-C11 5°; C13-C14-C15-C16 66°; C2 on C10 axial; C15 on C14 equatorial; hydrogen bond O5-H···O1 2.07 Å | 0.00
- 2: O1-C2-O3-C4 3°; C2-O3-C4-O5 -59°; O3-C4-O5-H24 65°; O1-C2-C10-C11 -136°; C13-C14-C15-C16 -63°; C2 on C10 axial; C15 on C14 equatorial; hydrogen bond O5-H···O1 2.03 Å | 3.30
- 3: O1-C2-O3-C4 5°; C2-O3-C4-O5 -57°; O3-C4-O5-H24 62°; O1-C2-C10-C11 -103°; C13-C14-C15-C16 65°; C2 on C10 equatorial; C15 on C14 axial; hydrogen bond O5-H···O1 1.99 Å | 3.72
- 4: O1-C2-O3-C4 3°; C2-O3-C4-O5 -56°; O3-C4-O5-H24 63°; O1-C2-C10-C11 -89°; C13-C14-C15-C16 180°; C2 on C10 equatorial; C15 on C14 axial; hydrogen bond O5-H···O1 1.99 Å | 3.96
- 5: O1-C2-O3-C4 -2°; C2-O3-C4-O5 179°; O3-C4-O5-H24 -71°; O1-C2-C10-C11 11°; C13-C14-C15-C16 62°; C2 on C10 axial; C15 on C14 equatorial | 6.78

### O=C(O[C@]1(O)CCNC1)[C@H]1CCC[C@@H](CCc2ccccn2)C1

- 1: O1-C2-O3-C4 -2°; C2-O3-C4-O5 -57°; O3-C4-O5-H24 68°; O1-C2-C10-C11 -32°; C13-C14-C15-C16 -60°; C2 on C10 equatorial; C15 on C14 equatorial; hydrogen bond O5-H···O1 2.04 Å | 0.00
- 2: O1-C2-O3-C4 -1°; C2-O3-C4-O5 -57°; O3-C4-O5-H24 65°; O1-C2-C10-C11 -18°; C13-C14-C15-C16 78°; C2 on C10 equatorial; C15 on C14 equatorial; hydrogen bond O5-H···O1 2.03 Å | 0.87
- 3: O1-C2-O3-C4 -2°; C2-O3-C4-O5 -60°; O3-C4-O5-H24 69°; O1-C2-C10-C11 -26°; C13-C14-C15-C16 -64°; C2 on C10 equatorial; C15 on C14 equatorial; hydrogen bond O5-H···O1 2.09 Å | 0.95
- 4: O1-C2-O3-C4 2°; C2-O3-C4-O5 59°; O3-C4-O5-H24 -70°; O1-C2-C10-C11 -104°; C13-C14-C15-C16 -63°; C2 on C10 equatorial; C15 on C14 equatorial; hydrogen bond O5-H···O1 2.09 Å | 1.40
- 5: O1-C2-O3-C4 0°; C2-O3-C4-O5 -178°; O3-C4-O5-H24 70°; O1-C2-C10-C11 -38°; C13-C14-C15-C16 -175°; C2 on C10 equatorial; C15 on C14 equatorial | 3.03

### O=C(O[C@]1(O)CCNC1)[C@@H]1CCC[C@H](CCc2ccccn2)C1

- 1: O1-C2-O3-C4 -6°; C2-O3-C4-O5 -61°; O3-C4-O5-H24 74°; O1-C2-C10-C11 -17°; C13-C14-C15-C16 171°; C2 on C10 axial; C15 on C14 axial; hydrogen bond O5-H···O1 2.16 Å | 0.00
- 2: O1-C2-O3-C4 2°; C2-O3-C4-O5 -61°; O3-C4-O5-H24 68°; O1-C2-C10-C11 14°; C13-C14-C15-C16 60°; C2 on C10 equatorial; C15 on C14 equatorial; hydrogen bond O5-H···O1 2.06 Å | 0.71
- 3: O1-C2-O3-C4 0°; C2-O3-C4-O5 60°; O3-C4-O5-H24 -70°; O1-C2-C10-C11 -103°; C13-C14-C15-C16 -79°; C2 on C10 equatorial; C15 on C14 equatorial; hydrogen bond O5-H···O1 2.10 Å | 1.80
- 4: O1-C2-O3-C4 -1°; C2-O3-C4-O5 59°; O3-C4-O5-H24 -66°; O1-C2-C10-C11 -8°; C13-C14-C15-C16 62°; C2 on C10 axial; C15 on C14 axial; hydrogen bond O5-H···O1 2.04 Å | 2.46
- 5: O1-C2-O3-C4 -2°; C2-O3-C4-O5 180°; O3-C4-O5-H24 -70°; O1-C2-C10-C11 109°; C13-C14-C15-C16 61°; C2 on C10 equatorial; C15 on C14 equatorial | 4.32

### O=C(O[C@]1(O)CCNC1)[C@@H]1CCC[C@@H](CCc2ccccn2)C1

- 1: O1-C2-O3-C4 0°; C2-O3-C4-O5 -58°; O3-C4-O5-H24 65°; O1-C2-C10-C11 -143°; C13-C14-C15-C16 -63°; C2 on C10 equatorial; C15 on C14 axial; hydrogen bond O5-H···O1 2.04 Å | 0.00
- 2: O1-C2-O3-C4 4°; C2-O3-C4-O5 -60°; O3-C4-O5-H24 64°; O1-C2-C10-C11 -113°; C13-C14-C15-C16 -59°; C2 on C10 equatorial; C15 on C14 axial; hydrogen bond O5-H···O1 2.03 Å | 0.05
- 3: O1-C2-O3-C4 1°; C2-O3-C4-O5 -59°; O3-C4-O5-H24 65°; O1-C2-C10-C11 -175°; C13-C14-C15-C16 -58°; C2 on C10 equatorial; C15 on C14 axial; hydrogen bond O5-H···O1 2.04 Å | 0.49
- 4: O1-C2-O3-C4 8°; C2-O3-C4-O5 68°; O3-C4-O5-H24 61°; O1-C2-C10-C11 -3°; C13-C14-C15-C16 -67°; C2 on C10 axial; C15 on C14 equatorial | 3.27
- 5: O1-C2-O3-C4 -1°; C2-O3-C4-O5 173°; O3-C4-O5-H24 59°; O1-C2-C10-C11 105°; C13-C14-C15-C16 -59°; C2 on C10 equatorial; C15 on C14 axial | 3.92